Calculated conformers (gas phase, atoms numbered as in the SMILES, hydrogens last, ±0.004 eV)

OC[C@H]1CCCC[C@H](NC[C@@H]2CO[C@H]3NCSC[C@@]23O)C1

conformer	shape	relative energy (eV)
1	H22-O1-C2-C3 67°; O1-C2-C3-C4 62°; C7-C8-N9-C10 175°; C8-N9-C10-C11 -178°; N9-C10-C11-C12 165°; hydrogen bond O20-H···N9 2.11 Å	0.000
2	H22-O1-C2-C3 -69°; O1-C2-C3-C4 68°; C7-C8-N9-C10 172°; C8-N9-C10-C11 -172°; N9-C10-C11-C12 65°; hydrogen bond N9-H···O13 2.25 Å; hydrogen bond O20-H···N9 1.95 Å	0.067
3	H22-O1-C2-C3 -178°; O1-C2-C3-C4 -69°; C7-C8-N9-C10 78°; C8-N9-C10-C11 -173°; N9-C10-C11-C12 66°; hydrogen bond N9-H···O13 2.21 Å; hydrogen bond O20-H···N9 1.93 Å	0.082
4	H22-O1-C2-C3 176°; O1-C2-C3-C4 178°; C7-C8-N9-C10 53°; C8-N9-C10-C11 62°; N9-C10-C11-C12 174°; hydrogen bond O20-H···N9 1.81 Å	0.122
5	H22-O1-C2-C3 65°; O1-C2-C3-C4 62°; C7-C8-N9-C10 169°; C8-N9-C10-C11 179°; N9-C10-C11-C12 -69°	0.143

OC[C@H]1CCCCC[C@H]([C@H](O)[C@H]2C[C@@H]3CCCC[C@@H]3C2)C1

conformer	shape	relative energy (eV)
1	H22-O1-C2-C3 -71°; O1-C2-C3-C4 60°; C8-C9-C10-O11 -70°; C9-C10-O11-H38 -66°; C9-C10-C12-C13 174°; C13 on C14 equatorial; C20 on C19 axial	0.000
2	H22-O1-C2-C3 -56°; O1-C2-C3-C4 -176°; C8-C9-C10-O11 -163°; C9-C10-O11-H38 -33°; C9-C10-C12-C13 -73°; C13 on C14 equatorial; C20 on C19 axial; hydrogen bond O11-H···O1 1.95 Å	0.097
3	H22-O1-C2-C3 61°; O1-C2-C3-C4 55°; C8-C9-C10-O11 80°; C9-C10-O11-H38 -174°; C9-C10-C12-C13 178°; C13 on C14 equatorial; C20 on C19 axial	0.115
4	H22-O1-C2-C3 65°; O1-C2-C3-C4 58°; C8-C9-C10-O11 175°; C9-C10-O11-H38 171°; C9-C10-C12-C13 56°	0.136
5	H22-O1-C2-C3 174°; O1-C2-C3-C4 -73°; C8-C9-C10-O11 81°; C9-C10-O11-H38 56°; C9-C10-C12-C13 -179°; C13 on C14 equatorial; C20 on C19 axial	0.163

OC[C@H]1CCCCCCS1

conformer	shape	relative energy (eV)
1	H11-O1-C2-C3 53°; O1-C2-C3-C4 178°	0.000
2	H11-O1-C2-C3 56°; O1-C2-C3-C4 166°	0.084
3	H11-O1-C2-C3 38°; O1-C2-C3-C4 175°	0.093
4	H11-O1-C2-C3 176°; O1-C2-C3-C4 59°	0.096
5	H11-O1-C2-C3 -72°; O1-C2-C3-C4 60°	0.116